**Fish cut from zinc sulfide, Zn12S12, heated, 1.5 ps at each temperature, computed**

| temperature (K) | bonds left from before heating | pieces | outcome |
| --- | --- | --- | --- |
| 300 | 100% | 1 | bends but holds |
| 700 | 100% | 1 | bends but holds |
| 1100 | 97% | 1 | bends but holds |
| 1600 | 91% | 1 | bends but holds |
| 2200 | 76% | 1 | rearranges |


**Heart cut from gold, Au34**

Root-mean-square spreads of the atoms along three axes (Å): as cut 3.4 × 2.8 × 1.4, relaxed 3.0 × 2.2 × 1.7

Energy released: 8.7 eV, error not measured

As cut (Å):
Au (-4.03, -0.03, 4.06); Au (-4.03, 0.01, 8.12); Au (-4.05, 1.99, 6.02); Au (-2.01, -2.04, 8.08); Au (-2.05, 0.01, 2.01); Au (-2.03, -0.03, 6.05); Au (-2.03, 0.00, 10.12); Au (-2.01, 2.03, 4.03); Au (-2.02, 1.99, 8.08); Au (-0.01, -2.08, 6.07); Au (0.01, 0.02, 0.02); Au (0.01, -0.00, 4.06); Au (-0.01, -0.02, 8.08); Au (0.03, 2.03, 2.01); Au (0.02, 2.01, 6.06); Au (-0.01, 2.03, 10.12); Au (2.02, -0.01, 1.99); Au (2.04, -0.02, 6.06); Au (2.03, -0.01, 10.14); Au (2.01, 2.02, 0.01); Au (2.03, 2.03, 4.02); Au (2.03, 2.03, 8.06); Au (4.02, -2.01, 10.12); Au (4.01, -0.02, 4.02); Au (4.05, 0.02, 8.08); Au (4.06, 2.03, 2.02); Au (4.07, 2.08, 6.07); Au (4.06, 2.01, 10.09); Au (4.03, 4.05, 8.11); Au (6.06, -0.02, 6.10); Au (6.08, -0.00, 10.11); Au (6.07, 2.01, 4.07); Au (6.07, 2.04, 8.08); Au (8.09, 0.01, 8.08)

Relaxed (Å):
Au -3.44 -0.23 3.98
Au -2.14 0.25 8.47
Au -3.63 1.01 6.39
Au 0.09 -1.38 8.00
Au -2.25 0.95 1.86
Au -1.66 -0.86 5.97
Au -0.48 -0.47 10.48
Au -2.34 2.24 4.31
Au -1.42 2.52 6.96
Au 0.95 -1.57 5.43
Au 0.26 0.33 1.11
Au -0.78 -0.78 3.41
Au 2.44 0.54 6.87
Au -0.14 2.55 2.62
Au -0.38 3.98 4.93
Au 0.33 1.46 8.73
Au 1.91 -0.36 3.19
Au 0.34 1.17 5.19
Au 2.13 -0.43 9.69
Au 2.43 1.87 1.73
Au 2.06 3.15 4.12
Au 1.37 3.22 6.90
Au 4.05 -2.40 9.70
Au 3.69 -1.23 5.09
Au 2.60 -2.23 7.45
Au 4.05 1.23 3.81
Au 4.00 2.92 5.94
Au 2.90 2.19 9.07
Au 3.60 4.54 8.01
Au 5.28 -1.69 7.30
Au 4.71 0.18 9.30
Au 5.50 0.67 5.96
Au 5.51 2.52 8.16
Au 7.08 0.29 8.08